Reaction thermochemistry, computed (gas phase, 298.15 K, machine-learned potential, ±2 kJ/mol)

reaction: type | reaction enthalpy (kJ/mol) | Gibbs energy of reaction (kJ/mol)
- NCCC(N)CCN + ClCl ⇌ NCCC(N)(Cl)CCN + Cl: chlorination of a saturated carbon | -164.4 | -158.2
- NCCC(N)CCN + C ⇌ CCC(N)CCN + CN: exchange of groups with methane | 17.5 | 10.0
- NCCC(N)CCN + C ⇌ CC(N)CCN + CCN: exchange of groups with methane | 9.9 | 1.7
- NCCC(N)CCN + ClCl ⇌ NCCC(N)CC(N)Cl + Cl: chlorination of a saturated carbon | -158.0 | -153.6